# Reaction thermochemistry (calculated, isolated molecules, 298.15 K, ±0.7 kcal/mol)

reaction	type	reaction enthalpy (kcal/mol)	Gibbs energy of reaction (kcal/mol)
C#CCC1C(=O)NC(=O)C1C(F)(F)F + ClCl = C#CCC1(Cl)C(=O)NC(=O)C1C(F)(F)F + Cl	chlorination of a saturated carbon	-22.7	-21.6
C#CCC1C(=O)NC(=O)C1C(F)(F)F + C = C#CC + CC1C(=O)NC(=O)C1C(F)(F)F	exchange of groups with methane	2.1	0.7
C#CCC1C(=O)NC(=O)C1C(F)(F)F + ClCl = C#CCC1C(=O)NC(=O)C1(Cl)C(F)(F)F + Cl	chlorination of a saturated carbon	-20.2	-18.8
C#CCC1C(=O)NC(=O)C1C(F)(F)F + [H][H] = C=CCC1C(=O)NC(=O)C1C(F)(F)F	hydrogenation of the C#C bond to C=C	-40.7	-31.8
C#CCC1CC(=O)NC1=O + [H][H] = C=CCC1CC(=O)NC1=O	hydrogenation of the C#C bond to C=C	-40.5	-31.7
C#CCC1CC(=O)NC1=O + ClCl = C#CC(Cl)C1CC(=O)NC1=O + Cl	chlorination of a saturated carbon	-26.1	-25.5
C#CCC1CC(=O)NC1=O + C = C#CC + CC1CC(=O)NC1=O	exchange of groups with methane	2.0	0.5
C#CCC1CC(=O)NC1=O + C = C#C + CCC1CC(=O)NC1=O	exchange of groups with methane	6.8	6.6
C=C(C)C1C(=O)NC(=O)C1c1ccc(N)cc1 + C = C=CC1C(=O)NC(=O)C1c1ccc(N)cc1 + CC	exchange of groups with methane	6.5	5.5
C=C(C)C1C(=O)NC(=O)C1c1ccc(N)cc1 + [H][H] = CC(C)C1C(=O)NC(=O)C1c1ccc(N)cc1	hydrogenation of the C=C bond	-29.4	-20.5
C=C(C)C1C(=O)NC(=O)C1c1ccc(N)cc1 + ClCl = C=C(C)C1C(=O)NC(=O)C1(Cl)c1ccc(N)cc1 + Cl	chlorination of a saturated carbon	-25.0	-23.8
C=C(C)C1C(=O)NC(=O)C1c1ccc(N)cc1 + Cl = CC(C)(Cl)C1C(=O)NC(=O)C1c1ccc(N)cc1	addition of hydrogen chloride to the C=C bond	-17.6	-6.1
C=CC1C(=O)NC(=O)C1C#N + C = C#N + C=CC1C(=O)NC(=O)C1C	exchange of groups with methane	2.5	2.1
C=CC1C(=O)NC(=O)C1C#N + [H][H] = CCC1C(=O)NC(=O)C1C#N	hydrogenation of the C=C bond	-32.1	-23.4
C=CC1C(=O)NC(=O)C1C#N + Cl = CC(Cl)C1C(=O)NC(=O)C1C#N	addition of hydrogen chloride to the C=C bond	-18.8	-7.8
C=CC1C(=O)NC(=O)C1C#N + BrBr = N#CC1C(=O)NC(=O)C1C(Br)CBr	addition of bromine to the C=C bond	-29.3	-17.4
C=CC1C(=O)NC(=O)C1OC + Cl = COC1C(=O)NC(=O)C1CCCl	addition of hydrogen chloride to the C=C bond	-16.0	-5.0
C=CC1C(=O)NC(=O)C1OC + Br = COC1C(=O)NC(=O)C1C(C)Br	addition of hydrogen bromide to the C=C bond	-20.7	-9.6
C=CC1C(=O)NC(=O)C1OC + [H][H] = CCC1C(=O)NC(=O)C1OC	hydrogenation of the C=C bond	-31.7	-23.1
C=CC1C(=O)NC(=O)C1OC + Br = COC1C(=O)NC(=O)C1CCBr	addition of hydrogen bromide to the C=C bond	-18.2	-7.1
C=CC1C(=O)NC(=O)C1S + O = O=C1NC(=O)C(CCO)C1S	addition of water to the C=C bond	-10.9	0.7
C=CC1C(=O)NC(=O)C1S + ClCl = C=CC1(Cl)C(=O)NC(=O)C1S + Cl	chlorination of a saturated carbon	-24.6	-23.7
C=CC1C(=O)NC(=O)C1S + C = C=C + CC1C(=O)NC(=O)C1S	exchange of groups with methane	3.9	2.8
C=CC1C(=O)NC(=O)C1S + Br = CC(Br)C1C(=O)NC(=O)C1S	addition of hydrogen bromide to the C=C bond	-20.5	-9.4
C=CC1CC(=O)NC1=O + Cl = CC(Cl)C1CC(=O)NC1=O	addition of hydrogen chloride to the C=C bond	-18.6	-7.5
C=CC1CC(=O)NC1=O + C=CC=C = O=C1CC(C2CC=CCC2)C(=O)N1	Diels-Alder reaction with 1,3-butadiene	-41.0	-26.0
C=CC1CC(=O)NC1=O + ClCl = C=CC1(Cl)CC(=O)NC1=O + Cl	chlorination of a saturated carbon	-26.5	-25.7
C=CC1CC(=O)NC1=O + BrBr = O=C1CC(C(Br)CBr)C(=O)N1	addition of bromine to the C=C bond	-30.4	-18.6
C=CCC1C(=O)NC(=O)C1C#N + O = C=CCC1C(=O)NC(=O)C1C(N)=O	addition of water to the C≡N bond	-25.3	-13.5
C=CCC1C(=O)NC(=O)C1C#N + ClCl = C=CC(Cl)C1C(=O)NC(=O)C1C#N + Cl	chlorination of a saturated carbon	-28.6	-27.7
C=CCC1C(=O)NC(=O)C1C#N + O = N#CC1C(=O)NC(=O)C1CCCO	addition of water to the C=C bond	-8.2	3.8
C=CCC1C(=O)NC(=O)C1C#N + C=CC=C = N#CC1C(=O)NC(=O)C1CC1CC=CCC1	Diels-Alder reaction with 1,3-butadiene	-39.5	-24.3